## Effects of one substituent (calculated, gas phase, 298.15 K, from a machine-learned potential, ±0.02 eV)

### Bond dissociation enthalpy

{"substituent": "carbamoyl", "molecule": "NC(=O)c1cccc(Cl)c1", "product": "NC(=O)c1[c]ccc(Cl)c1 + [H]", "bond_dissociation_enthalpy_ev": 4.844}
{"substituent": "dimethylamino", "molecule": "CN(C)c1cccc(Cl)c1", "product": "CN(C)c1[c]ccc(Cl)c1 + [H]", "bond_dissociation_enthalpy_ev": 4.854}
{"substituent": "isopropyl", "molecule": "CC(C)c1cccc(Cl)c1", "product": "CC(C)c1[c]ccc(Cl)c1 + [H]", "bond_dissociation_enthalpy_ev": 4.889}
{"substituent": "aminomethyl", "molecule": "NCc1cccc(Cl)c1", "product": "NCc1[c]ccc(Cl)c1 + [H]", "bond_dissociation_enthalpy_ev": 4.910}
{"substituent": "fluoromethyl", "molecule": "FCc1cccc(Cl)c1", "product": "FCc1[c]ccc(Cl)c1 + [H]", "bond_dissociation_enthalpy_ev": 4.915}
{"substituent": "hydroxymethyl", "molecule": "OCc1cccc(Cl)c1", "product": "OCc1[c]ccc(Cl)c1 + [H]", "bond_dissociation_enthalpy_ev": 4.915}
{"substituent": "H", "molecule": "chlorobenzene (Clc1ccccc1)", "product": "Clc1cc[c]cc1 + [H]", "bond_dissociation_enthalpy_ev": 4.918}
{"substituent": "methoxy", "molecule": "COc1cccc(Cl)c1", "product": "COc1[c]ccc(Cl)c1 + [H]", "bond_dissociation_enthalpy_ev": 4.919}
{"substituent": "mercapto", "molecule": "Sc1cccc(Cl)c1", "product": "Sc1[c]ccc(Cl)c1 + [H]", "bond_dissociation_enthalpy_ev": 4.926}
{"substituent": "hydroxy", "molecule": "Oc1cccc(Cl)c1", "product": "Oc1[c]ccc(Cl)c1 + [H]", "bond_dissociation_enthalpy_ev": 4.944}
{"substituent": "cyano", "molecule": "N#Cc1cccc(Cl)c1", "product": "N#Cc1[c]ccc(Cl)c1 + [H]", "bond_dissociation_enthalpy_ev": 4.999}
{"substituent": "fluoro", "molecule": "Fc1cccc(Cl)c1", "product": "Fc1[c]ccc(Cl)c1 + [H]", "bond_dissociation_enthalpy_ev": 5.026}

{"substituent": "dimethylamino", "molecule": "CC(CC(=O)O)OC(=O)CN(C)C", "product": "[CH2]C(CC(=O)O)OC(=O)CN(C)C + [H]", "bond_dissociation_enthalpy_ev": 4.469}
{"substituent": "H", "molecule": "CC(=O)OC(C)CC(=O)O", "product": "[CH2]C(CC(=O)O)OC(C)=O + [H]", "bond_dissociation_enthalpy_ev": 4.471}
{"substituent": "cyclopropyl", "molecule": "CC(CC(=O)O)OC(=O)CC1CC1", "product": "[CH2]C(CC(=O)O)OC(=O)CC1CC1 + [H]", "bond_dissociation_enthalpy_ev": 4.474}
{"substituent": "mercapto", "molecule": "CC(CC(=O)O)OC(=O)CS", "product": "[CH2]C(CC(=O)O)OC(=O)CS + [H]", "bond_dissociation_enthalpy_ev": 4.476}
{"substituent": "methylsulfonyl", "molecule": "CC(CC(=O)O)OC(=O)CS(C)(=O)=O", "product": "[CH2]C(CC(=O)O)OC(=O)CS(C)(=O)=O + [H]", "bond_dissociation_enthalpy_ev": 4.477}
{"substituent": "bromo", "molecule": "CC(CC(=O)O)OC(=O)CBr", "product": "[CH2]C(CC(=O)O)OC(=O)CBr + [H]", "bond_dissociation_enthalpy_ev": 4.480}

### Hydration of the carbonyl group with O

{"substituent": "acetamido", "molecule": "CC(=O)NC(CC=O)CCN", "product": "CC(=O)NC(CCN)CC(O)O", "reaction_enthalpy_ev": -0.487}
{"substituent": "amino", "molecule": "NCCC(N)CC=O", "product": "NCCC(N)CC(O)O", "reaction_enthalpy_ev": -0.409}
{"substituent": "aminomethyl", "molecule": "NCCC(CN)CC=O", "product": "NCCC(CN)CC(O)O", "reaction_enthalpy_ev": -0.357}
{"substituent": "4-fluorophenyl", "molecule": "NCCC(CC=O)c1ccc(F)cc1", "product": "NCCC(CC(O)O)c1ccc(F)cc1", "reaction_enthalpy_ev": -0.319}
{"substituent": "H", "molecule": "NCCCCC=O", "product": "NCCCCC(O)O", "reaction_enthalpy_ev": -0.281}
{"substituent": "trifluoromethyl", "molecule": "NCCC(CC=O)C(F)(F)F", "product": "NCCC(CC(O)O)C(F)(F)F", "reaction_enthalpy_ev": -0.224}
{"substituent": "dihydroxyboryl", "molecule": "NCCC(CC=O)B(O)O", "product": "NCCC(CC(O)O)B(O)O", "reaction_enthalpy_ev": -0.163}